# Calculated electron affinities of radicals (isolated molecules, 298.15 K, from a machine-learned potential, ±0.5 kcal/mol)

radical,anion,electron affinity (kcal/mol)
[CH2]C(=O)Oc1c[nH]c(Cl)n1,[CH2-]C(=O)Oc1c[nH]c(Cl)n1,49.6
Brc1cccc([N]Cc2ccccc2)c1,Brc1cccc([N-]Cc2ccccc2)c1,50.5
CC(=O)OC1=C[N]C(Cl)=N1,CC(=O)Oc1c[n-]c(Cl)n1,71.2